Bonds broken and formed (computed, gas phase, 298.15 K, bond dissociation enthalpies in kJ/mol, ±2 kJ/mol)

N#CCCc1cccs1 + Cl -> ClCc1cccs1 + CC#N; broken C-C in N#CCCc1cccs1 285.0, Cl-H in Cl 431.1; formed C-Cl in ClCc1cccs1 285.8, C-H in CC#N 403.1; ΔH 716.1 - 688.9 = 27.2 kJ/mol

N#Cc1ccc(CCBr)cc1 + BrBr -> N#Cc1ccc(C(Br)CBr)cc1 + Br; broken C-H in N#Cc1ccc(CCBr)cc1 361.4, Br-Br in BrBr 192.5; formed C-Br in N#Cc1ccc(C(Br)CBr)cc1 234.9, H-Br in Br 364.7; ΔH 553.9 - 599.6 = -45.7 kJ/mol

N#Cc1ccc(CCC(=O)O)cc1 + ClCl -> O=C(O)CCl + N#Cc1ccc(CCl)cc1; broken C-C in N#Cc1ccc(CCC(=O)O)cc1 308.6, Cl-Cl in ClCl 242.0; formed C-Cl in O=C(O)CCl 317.5, C-Cl in N#Cc1ccc(CCl)cc1 293.3; ΔH 550.6 - 610.8 = -60.2 kJ/mol

NC(=O)CCCCO + BrBr -> O=C(Br)CCCCO + NBr; broken C-N in NC(=O)CCCCO 421.8, Br-Br in BrBr 192.5; formed C-Br in O=C(Br)CCCCO 292.2, N-Br in NBr 217.8; ΔH 614.3 - 510.0 = 104.3 kJ/mol

NC(=O)CCCCl + CCl -> CCC(N)=O + ClCCCl; broken C-C in NC(=O)CCCCl 365.8, C-Cl in CCl 349.7; formed C-C in CCC(N)=O 362.3, C-Cl in ClCCCl 350.0; ΔH 715.5 - 712.3 = 3.2 kJ/mol

NC(=O)CCCl + C -> CCl + CCC(N)=O; broken Cl-C in NC(=O)CCCl 354.2, C-H in C 438.0; formed Cl-C in CCl 349.7, C-H in CCC(N)=O 425.1; ΔH 792.2 - 774.8 = 17.4 kJ/mol